## Computed geometry (gas phase, Å, at the energy minimum)

44
C17H20N4O2S
H 2.3220 0.0634 1.5971
S -1.4337 -1.3877 -4.4755
C -3.5980 -0.8846 3.5178
H 2.5915 3.0272 1.1415
N -1.7579 -1.5420 0.4150
H -3.5172 -1.2463 -3.1814
H 1.7659 -1.5050 -2.0953
C 1.9424 2.1587 1.2548
C -2.4254 -1.1095 -0.6877
C -2.4411 -1.2783 -3.1321
H 3.9761 1.3069 -2.1104
C 0.9492 -1.1434 -1.4659
C -0.2889 -1.2732 -2.3230
N -1.2763 -1.3426 3.8842
H 1.0963 1.9825 -2.5580
H 1.6193 2.1536 2.2959
C -2.4874 -1.0518 4.3445
H 3.2960 -0.4693 -0.6035
O -3.5649 -0.6715 -0.6715
C 0.2285 0.9730 -0.2066
H 3.0832 2.5072 -1.1718
C -2.1285 -1.3430 1.7396
H 1.8974 0.5399 -3.1862
H -0.7880 -1.8350 0.2931
H -4.5642 -0.6463 3.9375
C 1.2805 0.2982 -1.0823
O 0.8312 -2.0035 -0.3328
H 3.7719 0.9988 1.3265
H -0.6908 1.1169 -0.7804
C 3.0582 1.4893 -1.5565
C 1.7436 1.1470 -2.2958
H 0.9620 2.9682 -0.5063
C -3.4290 -1.0383 2.1623
C -1.6864 -1.2284 -1.9841
H 1.5090 -1.7654 0.3065
C 0.7192 2.3143 0.3326
N -1.0961 -1.4818 2.5752
N -0.0351 -1.3625 -3.6190
H -4.2261 -0.9326 1.4463
H -0.0131 0.3271 0.6411
H -0.0905 2.8045 0.8725
H -2.5578 -0.9527 5.4181
C 2.7119 0.4453 -0.4665
C 2.7411 0.8726 0.9905

Structure: O=C(Nc1cccnn1)c1csnc1[C@H](O)[C@@]12CCCC[C@@H]1CC2

19
C6H5N7O
O 1.2416 1.1212 0.9167
C -1.6207 0.6597 0.9667
H -4.8536 -0.2378 0.6418
N 4.5913 -0.2387 -1.0727
C -1.1992 -0.2356 -0.0210
C 2.4707 -0.1584 -0.6149
H 0.2797 -1.0751 -1.1505
N 2.6274 -1.0578 -1.5579
N 0.1305 -0.3893 -0.4208
H 3.8988 1.0570 0.3718
H -3.3983 1.3250 1.9634
N 3.6658 0.3524 -0.3079
C 1.2156 0.2670 0.0487
N -3.3177 -1.0261 -0.4388
N 3.9591 -1.0836 -1.8204
C -2.9729 0.6678 1.2197
H -0.9167 1.2918 1.4804
N -2.0160 -1.0425 -0.6933
C -3.7852 -0.1972 0.4889

Structure: O=C(Nc1cccnn1)c1nnn[nH]1

41
C15H22N2O2
C 1.4487 0.6207 -1.6522
H 0.7226 2.5510 -2.2859
C -1.8396 2.6200 1.1764
H -3.4093 0.8949 -0.2196
H -1.0803 1.2168 -1.1755
C 1.5865 2.1383 -1.7596
H 1.2412 0.2429 0.4611
H -0.0108 1.6116 1.6352
O 1.8699 -4.1502 1.0967
H 1.6357 -1.7743 0.9521
H -3.5880 -0.3263 1.0474
H 2.3431 2.2874 0.2677
C -2.9419 0.4722 0.6843
H -0.2278 3.7173 -0.5449
H 0.9829 0.2279 -2.5569
H 2.2314 3.8098 -0.5805
N 1.1448 -2.1853 0.1781
C -2.7937 1.5692 1.7169
C 0.5047 -4.4886 -0.6526
C 1.7400 -5.5039 0.9179
C 0.6460 0.1128 -0.4469
H 0.5040 3.8762 1.0326
H -3.7647 2.0121 1.9425
H -2.2997 3.1047 0.3082
C 0.9250 -5.7590 -0.1285
C -0.6955 0.8401 -0.2126
H -2.3979 1.1377 2.6384
H -1.7581 -0.8790 -0.2396
C -0.4956 2.0285 0.7439
N -1.6341 -0.1033 0.3985
C 1.7159 2.8610 -0.4211
H -1.6614 3.4048 1.9148
H 2.4529 2.3532 -2.3867
H 2.2857 -6.1171 1.6088
C 0.3603 3.1770 0.2049
H -0.1435 -4.2783 -1.4802
H 2.4442 0.1730 -1.5926
C 0.4463 -1.3743 -0.6696
O -0.2526 -1.8206 -1.5636
C 1.1134 -3.5688 0.1358
H 0.6495 -6.7321 -0.4933

Structure: O=C(Nc1ccco1)[C@H]1CCCC[C@H]2CCCN[C@@H]21

41
C15H22N2O2
C 1.5345 2.6362 -1.6788
C 0.3320 0.7094 0.1175
H 1.5305 -0.2702 3.3150
O -1.7193 -2.0455 1.5004
H 1.4213 -1.9036 -0.1227
C 1.2037 -1.5977 0.9046
H -0.0536 -0.2490 1.9547
H 0.8180 -2.4814 1.4120
H 0.2257 1.6525 -3.0987
C 2.4997 -1.1401 1.6108
H 3.2237 0.1008 3.1918
H -3.8392 -2.9247 0.6223
C 2.3103 0.0065 2.6041
H 2.8423 2.0466 2.1039
H -0.6062 2.3928 -1.7407
H -0.4568 1.4228 0.3877
C -3.9336 -2.4864 -0.3515
C 1.9877 1.3817 1.9630
H 2.4530 0.7556 -0.0268
H 1.4699 3.6264 -2.1333
C 1.6800 1.3527 0.4691
H 1.1528 1.8536 2.4890
H 2.9143 -1.9938 2.1478
H 0.9763 -0.0517 -1.6618
C -4.6380 -1.9000 -2.3956
N 0.2139 0.5369 -1.3397
H 2.6742 3.2277 0.0600
H 3.2566 -0.8595 0.8777
C 1.7246 2.7398 -0.1679
C -1.2590 -1.2898 0.6605
H -5.8487 -3.2755 -1.2406
H 2.4085 2.1416 -2.1134
C -4.9709 -2.6608 -1.3295
C 0.0641 -0.5690 0.9182
H -5.0921 -1.7093 -3.3488
O -3.4548 -1.2493 -2.1617
H 0.9347 3.3603 0.2682
C 0.2866 1.8308 -2.0255
C -3.0540 -1.6233 -0.9212
N -1.8638 -1.0435 -0.5317
H -1.3492 -0.4507 -1.1888

Structure: O=C(Nc1ccco1)[C@H]1CCCC[C@@H]2CCCN[C@H]21

41
C15H22N2O2
H 2.0974 -0.7502 1.4559
C 0.7010 0.5997 -0.4321
C 1.0627 -0.6872 1.7967
C 0.7378 3.2317 -1.6774
H -4.9434 -4.5094 -1.0713
C 1.5855 1.7026 0.1567
C -0.2488 -1.6567 -0.0880
C -1.6634 -4.1533 -1.3048
H 1.0382 3.8997 -2.4856
H 2.5159 1.2239 0.4747
C 0.9739 2.3775 1.3907
H 1.1485 2.3489 3.5380
H 0.8114 -1.6793 2.1765
H -1.0309 0.4464 -1.4879
C 0.9063 0.3132 2.9426
C 0.1339 -0.3698 0.6155
H 2.5309 1.6966 2.6868
C -0.0564 2.0648 -2.2332
H 2.5501 3.5079 -0.5186
H 1.3310 0.0142 -1.1192
H 2.6019 2.1864 -1.6750
H 1.2785 3.4267 1.4091
H 0.1036 3.7994 -0.9932
N -0.4433 1.1906 -1.1305
O 0.5633 -2.3883 -0.6204
H -0.1169 2.3775 1.3210
C 1.9613 2.6952 -0.9478
H 0.5572 1.5387 -2.9805
H -0.1582 0.3733 3.1901
H -2.2218 -1.3112 0.3840
H -0.9633 2.4090 -2.7294
C -3.8899 -4.3079 -1.0971
C 1.4371 1.7224 2.6913
C -2.8173 -4.9584 -1.5978
C -2.1512 -3.0755 -0.6428
H -0.6330 -4.3338 -1.5395
H 1.4020 -0.0889 3.8285
O -3.4965 -3.1363 -0.5012
H -0.7705 0.0986 1.0152
N -1.5912 -1.9383 -0.0842
H -2.8334 -5.9005 -2.1156

Structure: O=C(Nc1ccco1)[C@H]1CCCC[C@@H]2CCCN[C@@H]21

43
C14H22N4O2S
H 1.4195 2.0523 1.4390
N -1.6724 -2.4759 -0.8447
H 0.6110 -0.7489 4.0481
O 0.4462 -3.2856 -0.6367
S -1.0798 0.5292 3.1176
C 1.5768 -0.8925 -1.5278
C -3.2175 -0.8737 0.3376
C -2.5179 -1.3843 -0.7058
C 1.7488 0.3377 -2.4094
H 0.0978 1.5923 -1.7846
H -3.8179 1.0699 -2.2562
H 0.2524 -1.2929 1.4645
H -3.2028 -1.2422 1.3476
H -4.5777 0.9241 0.3627
H 1.9675 -1.7514 -2.0798
H 1.6500 3.0092 -0.4594
H 3.3787 -0.4511 -0.5320
H -1.9658 -3.3471 -0.4372
C 0.6247 -0.0715 3.1948
N -0.2805 1.3426 0.5672
N 0.1521 -1.1193 -1.2949
H -0.4929 -0.5693 -1.8399
H 1.2959 0.7500 3.4548
C 1.1922 1.6360 -1.8490
C -3.5699 0.3724 -1.4783
C 1.1065 -0.8129 1.9439
H 1.4282 2.4318 -2.5556
H 2.5268 -1.8275 0.1355
H 2.8164 0.4596 -2.5940
H 1.2717 0.1477 -3.3756
N 1.7795 2.0120 -0.5646
O -2.7249 -0.6371 -1.8330
H -0.4716 2.6524 2.1465
C 1.1805 1.3786 0.6142
C -0.9568 1.7545 1.7645
C -0.2832 -2.3558 -0.9154
C -3.9168 0.2675 -0.1743
H 1.7709 -1.6215 2.2565
C 1.8889 0.0436 0.9439
C 2.3923 -0.8109 -0.2357
H -0.6315 0.4539 0.2369
H -1.9965 1.9989 1.5452
H 2.8011 0.3549 1.4627

Structure: O=C(Nc1ccco1)N[C@H]1CCN[C@H]2NCSCC[C@H]2C1